**Heats of reaction, computed (gas phase, 298.15 K, machine-learned potential, ±4 kJ/mol)**

reaction: type; reaction enthalpy (kJ/mol)
C#CCC(O)=CC(=O)CP(C)C + ClCl = C#CC(Cl)C(O)=CC(=O)CP(C)C + Cl: chlorination of a saturated carbon; -92
C#CCC(O)=CC(=O)CP(C)C + C=CC=C = C#CCC1(O)CC=CCC1C(=O)CP(C)C: Diels-Alder reaction with 1,3-butadiene; -119
C#CCC(O)=CC(=O)CP(C)C + O = C#CCC(O)(O)CC(=O)CP(C)C: addition of water to the C=C bond; -27
C#CCC(O)=CC(=O)CP(C)C + [H][H] = C#CCC(O)CC(=O)CP(C)C: hydrogenation of the C=C bond; -61
C#CCC(O)=CC(=O)CP(C)C + Br = C#CCC(O)(Br)CC(=O)CP(C)C: addition of hydrogen bromide to the C=C bond; -20
C#CCC(O)=CC(=O)CP(C)C + Br = C#CCC(O)C(Br)C(=O)CP(C)C: addition of hydrogen bromide to the C=C bond; -3
C#CCC(O)=CC(=O)CP(C)C + Cl = C#CCC(O)(Cl)CC(=O)CP(C)C: addition of hydrogen chloride to the C=C bond; -16
C#CCC(O)=CC(=O)CP(C)C + [H][H] = C=CCC(O)=CC(=O)CP(C)C: hydrogenation of the C#C bond to C=C; -170
O=CCOc1cccc(-c2ccccc2)c1 + CN = CN=CCOc1cccc(-c2ccccc2)c1 + O: imine formation with methylamine; -25
O=CCOc1cccc(-c2ccccc2)c1 + C#N = N#CC(O)COc1cccc(-c2ccccc2)c1: addition of hydrogen cyanide to the carbonyl group; -63
O=CCOc1cccc(-c2ccccc2)c1 + ClCl = O=CCOc1cccc(-c2ccccc2Cl)c1 + Cl: chlorination of the aromatic ring; -116
O=CCOc1cccc(-c2ccccc2)c1 + ClCl = O=CC(Cl)Oc1cccc(-c2ccccc2)c1 + Cl: chlorination of a saturated carbon; -124
O=CCOc1cccc(-c2ccccc2)c1 + NO = ON=CCOc1cccc(-c2ccccc2)c1 + O: oxime formation; -57
O=CCOc1cccc(-c2ccccc2)c1 + [H][H] = OCCOc1cccc(-c2ccccc2)c1: hydrogenation of the C=O bond; -87
O=CCOc1cccc(-c2ccccc2)c1 + O[N+](=O)[O-] = O=CCOc1cccc(-c2ccc([N+](=O)[O-])cc2)c1 + O: nitration of the aromatic ring with nitric acid; -128
O=CCOc1cccc(-c2ccccc2)c1 + ClCl = O=CCOc1cc(-c2ccccc2)ccc1Cl + Cl: chlorination of the aromatic ring; -115